Computed geometry and vibrations (gas phase, Å, at the energy minimum)

CO[C@](O)(F)Cc1ccco1, C7H9FO3

Harmonic vibrations (cm^-1): 44, 66, 94, 117, 179, 236, 272, 328, 364, 375, 416, 536, 554, 608, 632, 690, 742, 765, 811, 829, 881, 896, 908, 945, 1024, 1027, 1050, 1107, 1156, 1175, 1188, 1211, 1230, 1243, 1286, 1304, 1332, 1419, 1438, 1468, 1495, 1504, 1522, 1556, 1656, 3060, 3076, 3142, 3143, 3169, 3261, 3272, 3295, 3789
Zero-point energy: 412 kJ/mol
Entropy at 298.15 K (vibrations below 60 cm^-1 counted as 60): 422.9 J/(mol K)
Rotational constants (GHz): 3.162, 0.633, 0.599

20
CO[C@](O)(F)Cc1ccco1
C 1.7964 -1.1333 2.8153
O 1.4990 -0.0311 1.9576
C 0.6250 -0.3093 0.9532
O -0.5031 -0.9103 1.4600
F 1.2179 -1.2055 0.0667
C 0.3576 0.9826 0.1939
C -0.4807 0.7886 -1.0143
C -0.2816 1.0153 -2.3341
C -1.4810 0.6078 -3.0062
C -2.3175 0.1575 -2.0449
O -1.7304 0.2609 -0.8167
H 2.5676 -0.7772 3.4890
H 0.9162 -1.4314 3.3786
H 2.1706 -1.9767 2.2387
H -1.1733 -0.9247 0.7685
H 1.3172 1.3956 -0.1066
H -0.1127 1.6739 0.8929
H 0.6131 1.4173 -2.7748
H -1.6879 0.6456 -4.0603
H -3.3124 -0.2457 -2.0564

C=CCN/C=C\CCl, C6H10ClN

Harmonic vibrations (cm^-1): 56, 65, 101, 146, 185, 268, 299, 342, 486, 548, 581, 623, 662, 678, 743, 902, 937, 946, 954, 961, 1019, 1029, 1055, 1134, 1204, 1217, 1262, 1280, 1319, 1340, 1388, 1424, 1456, 1488, 1499, 1516, 1692, 1704, 3036, 3073, 3084, 3145, 3156, 3167, 3178, 3224, 3244, 3571
Zero-point energy: 397 kJ/mol
Entropy at 298.15 K (vibrations below 60 cm^-1 counted as 60): 400.0 J/(mol K)
Rotational constants (GHz): 2.598, 1.012, 0.833

18
C=CCN/C=C\CCl
C 0.6147 -2.1757 -0.5233
C 0.7887 -1.4774 -1.6434
C 0.6469 0.0159 -1.7564
N 0.3086 0.7027 -0.5291
C -0.9878 0.6426 -0.0719
C -1.3867 0.9743 1.1682
C -0.4398 1.4715 2.1912
Cl 0.7132 0.1807 2.7781
H 0.3451 -1.6983 0.4092
H 0.7398 -3.2483 -0.5164
H 1.0591 -1.9890 -2.5611
H 1.5760 0.4375 -2.1444
H -0.1208 0.2552 -2.4958
H 1.0119 0.6343 0.1913
H -1.7124 0.3206 -0.8094
H -2.4287 0.8735 1.4261
H -0.9414 1.8292 3.0821
H 0.2135 2.2508 1.8050

COc1ccc(/C(C)=C/CC(=O)O)cc1, C12H14O3

Harmonic vibrations (cm^-1): 16, 32, 47, 58, 66, 113, 153, 178, 206, 254, 264, 274, 292, 350, 410, 424, 465, 490, 516, 533, 557, 570, 632, 648, 654, 724, 737, 824, 826, 833, 864, 906, 955, 960, 974, 977, 1029, 1056, 1077, 1092, 1135, 1138, 1160, 1183, 1202, 1213, 1226, 1282, 1290, 1316, 1324, 1340, 1372, 1418, 1422, 1450, 1453, 1480, 1493, 1501, 1507, 1518, 1556, 1621, 1661, 1709, 1820, 3022, 3029, 3039, 3090, 3098, 3107, 3142, 3158, 3181, 3189, 3190, 3208, 3219, 3773
Zero-point energy: 624 kJ/mol
Entropy at 298.15 K (vibrations below 60 cm^-1 counted as 60): 518.9 J/(mol K)
Rotational constants (GHz): 1.459, 0.226, 0.198

29
COc1ccc(/C(C)=C/CC(=O)O)cc1
C 3.1783 3.6985 1.6208
O 3.3422 2.8761 0.4826
C 2.3891 1.9313 0.2648
C 2.5557 1.1481 -0.8767
C 1.6378 0.1583 -1.1803
C 0.5191 -0.0760 -0.3694
C -0.4721 -1.1211 -0.7178
C 0.0461 -2.3124 -1.4744
C -1.7608 -0.9637 -0.3803
C -2.8693 -1.9332 -0.6383
C -3.9175 -1.9046 0.4432
O -3.9786 -1.1296 1.3600
O -4.8342 -2.8780 0.2546
C 0.3833 0.7046 0.7778
C 1.2989 1.7028 1.0996
H 3.2044 3.1118 2.5406
H 4.0123 4.3919 1.6111
H 2.2409 4.2553 1.5733
H 3.4095 1.3332 -1.5126
H 1.7887 -0.4308 -2.0739
H -0.6795 -3.1196 -1.5174
H 0.2891 -2.0424 -2.5035
H 0.9593 -2.6924 -1.0168
H -2.0631 -0.0511 0.1162
H -2.5268 -2.9618 -0.7354
H -3.3923 -1.7051 -1.5724
H -5.4758 -2.7855 0.9698
H -0.4418 0.5199 1.4520
H 1.1571 2.2758 2.0028

c1n[nH]cc1CN[C@]1(O[C@H]2CCNC2)CCCCN1, C13H23N5O

Harmonic vibrations (cm^-1): 23, 30, 37, 41, 67, 79, 122, 139, 163, 183, 241, 271, 276, 290, 293, 335, 373, 398, 431, 476, 496, 518, 540, 559, 614, 634, 636, 672, 692, 737, 770, 790, 813, 819, 837, 845, 847, 872, 873, 885, 927, 943, 949, 951, 954, 966, 1001, 1014, 1031, 1040, 1055, 1062, 1079, 1082, 1095, 1106, 1128, 1139, 1157, 1160, 1177, 1194, 1204, 1224, 1231, 1232, 1266, 1278, 1287, 1306, 1307, 1317, 1320, 1322, 1343, 1345, 1363, 1372, 1377, 1392, 1406, 1412, 1416, 1439, 1464, 1470, 1477, 1486, 1488, 1496, 1497, 1499, 1504, 1512, 1514, 1525, 1621, 2986, 2990, 3035, 3041, 3043, 3045, 3048, 3050, 3072, 3080, 3085, 3087, 3095, 3108, 3110, 3116, 3122, 3246, 3275, 3501, 3529, 3533, 3692
Zero-point energy: 978 kJ/mol
Entropy at 298.15 K (vibrations below 60 cm^-1 counted as 60): 563.7 J/(mol K)
Rotational constants (GHz): 0.481, 0.257, 0.188

42
c1n[nH]cc1CN[C@]1(O[C@H]2CCNC2)CCCCN1
C -4.0010 -1.9146 1.1894
N -5.1016 -1.2834 1.5857
N -4.7055 -0.0128 1.7544
C -3.3941 0.1788 1.4798
C -2.8914 -1.0470 1.1014
C -1.4965 -1.3743 0.6774
N -0.5611 -0.3860 1.2019
C 0.7863 -0.4544 0.6669
O 0.7557 -0.0994 -0.7164
C 0.1964 1.1669 -1.0377
C 1.1071 1.9445 -2.0084
C 0.2869 2.0388 -3.3025
N -1.1209 1.9929 -2.8963
C -1.1282 1.0114 -1.8144
C 1.4283 -1.8404 0.6791
C 2.8981 -1.7825 0.2773
C 3.6470 -0.7800 1.1459
C 2.9590 0.5725 1.0842
N 1.5661 0.4276 1.4994
H -4.0407 -2.9711 0.9830
H -5.3715 0.6657 2.0703
H -2.9196 1.1384 1.5767
H -1.2590 -2.3971 0.9925
H -1.4149 -1.3551 -0.4097
H -0.5002 -0.4603 2.2098
H 0.0257 1.7319 -0.1218
H 1.3140 2.9427 -1.6207
H 2.0555 1.4256 -2.1355
H 0.4794 1.1695 -3.9334
H 0.4922 2.9316 -3.8886
H -1.3835 2.8989 -2.5259
H -1.1352 0.0121 -2.2554
H -2.0114 1.1154 -1.1870
H 1.3325 -2.2361 1.6927
H 0.8734 -2.4894 0.0031
H 2.9671 -1.4806 -0.7690
H 3.3447 -2.7738 0.3606
H 4.6827 -0.6825 0.8184
H 3.6553 -1.1226 2.1833
H 3.4354 1.2777 1.7640
H 3.0430 0.9748 0.0667
H 1.1043 1.3258 1.5587

O=C(CCC(=O)c1cccs1)c1ccccc1, C14H12O2S

Harmonic vibrations (cm^-1): 14, 22, 30, 52, 90, 126, 148, 161, 169, 256, 287, 325, 394, 407, 417, 446, 459, 484, 556, 564, 590, 624, 658, 665, 701, 730, 730, 759, 768, 776, 852, 864, 874, 924, 926, 943, 962, 985, 998, 1006, 1015, 1018, 1050, 1070, 1090, 1101, 1105, 1175, 1197, 1198, 1228, 1260, 1264, 1286, 1332, 1351, 1385, 1390, 1410, 1449, 1456, 1461, 1484, 1530, 1563, 1631, 1650, 1727, 1743, 3045, 3054, 3103, 3116, 3184, 3193, 3202, 3210, 3215, 3217, 3230, 3252
Zero-point energy: 588 kJ/mol
Entropy at 298.15 K (vibrations below 60 cm^-1 counted as 60): 518.7 J/(mol K)
Rotational constants (GHz): 1.413, 0.164, 0.162

29
O=C(CCC(=O)c1cccs1)c1ccccc1
O 0.6637 0.7901 0.9493
C -0.4536 0.8155 0.4728
C -1.1975 -0.4717 0.1793
C -0.3099 -1.6804 0.3884
C 0.7621 -1.7677 -0.6786
O 0.6914 -1.1223 -1.7073
C 1.8729 -2.7010 -0.4492
C 2.1398 -3.4874 0.6466
C 3.3096 -4.2664 0.4846
C 3.9018 -4.0524 -0.7323
S 3.0547 -2.9145 -1.6781
C -1.1316 2.1135 0.1839
C -2.4343 2.1766 -0.3114
C -3.0295 3.4082 -0.5605
C -2.3247 4.5812 -0.3196
C -1.0229 4.5239 0.1727
C -0.4297 3.2964 0.4247
H -2.0718 -0.5182 0.8326
H -1.5609 -0.4421 -0.8475
H -0.8969 -2.6005 0.3370
H 0.1618 -1.6471 1.3690
H 1.5236 -3.5004 1.5323
H 3.6947 -4.9472 1.2271
H 4.7987 -4.5104 -1.1141
H -2.9890 1.2704 -0.5069
H -4.0390 3.4508 -0.9438
H -2.7870 5.5385 -0.5147
H -0.4750 5.4367 0.3575
H 0.5785 3.2279 0.8061

C=C[C@]1(S(N)(=O)=O)CC[C@H](N(C)[C@@]23CCC[C@H]2CCO3)C1, C15H26N2O3S

Harmonic vibrations (cm^-1): 24, 40, 42, 60, 69, 94, 106, 142, 152, 177, 183, 203, 220, 233, 248, 279, 288, 312, 328, 342, 359, 368, 382, 425, 431, 440, 476, 507, 524, 533, 549, 571, 594, 626, 633, 658, 664, 712, 724, 761, 780, 812, 843, 848, 874, 893, 901, 912, 937, 948, 955, 978, 981, 994, 997, 1010, 1022, 1024, 1032, 1038, 1050, 1088, 1094, 1098, 1132, 1144, 1156, 1165, 1171, 1176, 1186, 1202, 1207, 1213, 1222, 1235, 1247, 1268, 1271, 1280, 1290, 1296, 1303, 1312, 1329, 1333, 1341, 1346, 1355, 1361, 1372, 1386, 1393, 1444, 1444, 1454, 1463, 1488, 1491, 1493, 1502, 1507, 1512, 1516, 1522, 1531, 1543, 1591, 1685, 2982, 3003, 3038, 3048, 3064, 3067, 3068, 3072, 3077, 3082, 3084, 3089, 3096, 3108, 3116, 3120, 3123, 3127, 3131, 3138, 3148, 3152, 3162, 3246, 3536, 3648
Zero-point energy: 1077 kJ/mol
Entropy at 298.15 K (vibrations below 60 cm^-1 counted as 60): 615.2 J/(mol K)
Rotational constants (GHz): 0.598, 0.167, 0.161

47
C=C[C@]1(S(N)(=O)=O)CC[C@H](N(C)[C@@]23CCC[C@H]2CCO3)C1
C -4.0699 -1.4359 1.3678
C -3.6876 -0.1707 1.5272
C -2.2664 0.3191 1.5656
S -1.8086 0.5514 3.2926
N -2.9055 1.6699 3.8136
O -0.5183 1.1730 3.3281
O -2.0490 -0.6673 3.9987
C -2.0976 1.6641 0.7993
C -1.2465 1.3171 -0.4198
C -0.2817 0.2715 0.1504
N 0.5750 -0.4725 -0.7706
C -0.1104 -0.8516 -1.9921
C 1.9002 0.1254 -0.8686
C 2.6408 -0.2157 0.4247
C 3.0823 -1.6876 0.1589
C 3.0079 -1.9279 -1.3847
C 2.8539 -0.5006 -1.8745
C 2.4720 0.1216 -3.2063
C 2.0545 1.5335 -2.7148
O 1.8653 1.4893 -1.2838
C -1.2101 -0.6343 0.9617
H -3.3593 -2.2423 1.2554
H -5.1184 -1.6952 1.3607
H -4.4380 0.5997 1.6641
H -3.5172 1.2721 4.5118
H -2.4365 2.5013 4.1429
H -1.5645 2.3855 1.4176
H -3.0674 2.0885 0.5479
H -0.7290 2.1783 -0.8368
H -1.8739 0.8754 -1.1967
H 0.3647 0.7986 0.8505
H 0.4555 -1.6132 -2.5211
H -1.0712 -1.2936 -1.7303
H -0.3077 -0.0191 -2.6784
H 2.0373 -0.1366 1.3247
H 3.4987 0.4471 0.5306
H 2.4238 -2.3777 0.6805
H 4.0919 -1.8555 0.5312
H 2.1506 -2.5497 -1.6351
H 3.9027 -2.4150 -1.7672
H 3.8011 -0.0130 -1.6190
H 1.6588 -0.3815 -3.7189
H 3.3150 0.1840 -3.8915
H 2.8339 2.2686 -2.9128
H 1.1313 1.8737 -3.1868
H -0.6733 -1.2160 1.7093
H -1.7090 -1.3364 0.2941